A distorted molecule: computed positions (Å) and forces (kcal/mol/Å, ±0.2); atoms in the order of the SMILES, hydrogens last

O[C@H](CS)[C@@H](O)OC(F)(F)F

Energy above the relaxed shape: 4.1 kcal/mol

atom x y z Fx Fy Fz
O1 0.797 2.003 0.356 -0.5 -0.4 0.2
C2 -0.066 1.014 0.871 0.0 1.4 -0.4
C3 0.651 -0.003 1.760 0.0 -0.5 0.0
S4 2.333 -0.436 1.236 -0.1 -0.4 -0.2
C5 -0.869 0.398 -0.272 -1.2 -3.7 1.3
O6 -1.333 1.369 -1.121 -80.5 -78.3 8.9
O7 0.015 -0.523 -0.958 -0.8 0.7 -0.1
C8 -0.573 -1.519 -1.639 0.7 -0.6 0.5
F9 -1.374 -1.099 -2.609 -0.3 0.2 -0.3
F10 0.383 -2.264 -2.172 -0.3 0.1 0.0
F11 -1.310 -2.305 -0.840 0.2 0.2 0.0
H12 1.655 1.578 0.213 0.2 0.0 0.0
H13 -0.801 1.541 1.483 0.0 -0.1 0.0
H14 0.054 -0.906 1.872 0.1 0.3 0.0
H15 0.794 0.429 2.748 -0.2 0.1 0.0
H16 1.997 -1.138 0.149 0.1 0.1 0.2
H17 -1.722 -0.166 0.104 0.6 0.0 -0.1
H18 -0.686 1.976 -1.179 82.2 80.9 -9.9

Bond to hydrogen, length, relaxed length, force on H away from its neighbour:
O1–H12 0.968 0.968 0.2
C2–H13 1.092 1.092 0.0
C3–H14 1.088 1.088 -0.3
C3–H15 1.088 1.088 0.0
S4–H16 1.337 1.337 -0.2
C5–H17 1.090 1.090 -0.5
O6–H18 0.889 0.966 115.7